# Reaction enthalpies from bond strengths, computed (isolated molecules, 298.15 K, bond dissociation enthalpies in kJ/mol, ±1.9 kJ/mol)

O=C(NCO)OCF + [H][H] -> O=C(O)NCO + CF; broken O-C in O=C(NCO)OCF 400.5, H-H in [H][H] 435.4; formed O-H in O=C(O)NCO 466.2, C-H in CF 422.7; ΔH 835.9 - 888.9 = -53.0 kJ/mol